Bonds broken and formed, computed (gas phase, 298.15 K, bond dissociation enthalpies in kcal/mol, from a machine-learned potential, ±0.5 kcal/mol):

C=C(Br)C1CCCC1 + C → C=C(C)Br + C1CCCC1
Broken: C-C in C=C(Br)C1CCCC1 97.7, C-H in C 104.7
Formed: C-C in C=C(C)Br 101.0, C-H in C1CCCC1 96.1
ΔH = 202.4 - 197.1 = 5.3 kcal/mol

COC(C)=NCCl + C → CCl + CN=C(C)OC
Broken: Cl-C in COC(C)=NCCl 74.1, C-H in C 104.7
Formed: Cl-C in CCl 83.6, C-H in CN=C(C)OC 89.1
ΔH = 178.8 - 172.7 = 6.1 kcal/mol

CC#CCC1CC1 + C → CC#CC + CC1CC1
Broken: C-C in CC#CCC1CC1 121.3, C-H in C 104.7
Formed: C-C in CC#CC 125.1, C-H in CC1CC1 98.5
ΔH = 226.0 - 223.6 = 2.4 kcal/mol